**Geometry (calculated, gas phase, Å, at the energy minimum)**

21
C8H8ClNO3
C 0.885 -1.832 -0.170
H -1.699 3.865 0.851
C 1.297 0.874 1.322
C 0.603 -2.614 -1.280
C 0.776 2.272 1.212
O 0.250 -0.078 1.370
H -2.342 -1.154 -2.156
H -1.561 1.006 0.488
C -0.566 -2.368 -1.991
C -1.433 -1.355 -1.609
H 1.477 3.101 1.267
C 0.032 -0.805 0.228
H 1.875 0.778 2.243
H 1.975 0.670 0.490
H 1.282 -3.403 -1.564
O -2.002 0.405 -0.141
Cl 2.306 -2.149 0.765
C -1.140 -0.565 -0.501
O -0.747 3.846 0.972
N -0.467 2.482 1.058
H -0.800 -2.974 -2.854

Structure: O/N=C/COc1c(O)cccc1Cl

21
C8H8ClNO3
C -1.710 -1.379 -2.213
C 2.698 1.049 0.737
C 0.480 0.511 -0.061
H -0.623 -1.747 -0.416
O -0.411 0.214 -1.060
C 0.819 1.065 2.263
H -3.929 -0.945 -0.286
C -0.505 -1.187 -1.347
C 1.840 0.689 -0.293
O -2.983 -0.954 -0.453
H 0.397 -1.521 -1.859
C 2.174 1.234 2.012
H -1.608 -1.616 -3.262
C -0.031 0.698 1.227
H -1.785 0.258 0.648
H 3.749 1.182 0.534
O -1.347 0.528 1.470
H 2.834 1.516 2.819
N -2.919 -1.272 -1.818
H 0.406 1.209 3.250
Cl 2.452 0.467 -1.893

Structure: O/N=C\COc1c(O)cccc1Cl

17
C5H6N4O2
H -0.852 2.907 0.642
H 0.249 0.935 -1.265
O -0.696 0.454 0.525
C -0.627 -0.869 0.462
C -1.487 -2.823 1.087
H 2.148 3.883 -1.560
N 0.663 3.589 -0.471
N -1.570 -1.504 1.160
O 1.716 3.084 -1.250
H 1.292 0.933 0.147
N 0.332 -1.438 -0.261
H -2.228 -3.387 1.637
C 0.293 1.186 -0.206
H 1.059 -3.278 -0.824
N -0.579 -3.527 0.401
C 0.297 -2.771 -0.247
C -0.011 2.628 0.022

Structure: O/N=C\COc1ncncn1

14
C3H4N4O3
H -0.448 -0.393 1.395
N -1.283 -2.279 -1.896
N -0.435 -1.614 -1.050
O -0.402 1.252 3.115
N 0.448 1.363 2.022
C -0.329 -0.438 -1.605
O -1.025 -0.293 -2.711
H -0.182 2.028 3.637
H 1.847 1.193 0.033
O 0.371 0.589 -1.205
N -1.656 -1.583 -2.860
C 0.281 0.391 1.215
C 1.146 0.368 0.005
H 1.666 -0.583 -0.095

Structure: O/N=C/COc1nnno1